# Bonds broken and formed (computed, isolated molecules, 298.15 K, bond dissociation enthalpies in kcal/mol, ±0.4 kcal/mol)

CC=C(O)CN + methane (C) → methylamine (CN) + CC=C(C)O: ΔH 6.7 kcal/mol
  broken: N-C in CC=C(O)CN 74.7, C-H in methane (C) 104.7
  formed: N-C in methylamine (CN) 84.2, C-H in CC=C(C)O 88.5

CCC=C(C)O + hydrogen chloride (Cl) → CCC=C(O)CCl + hydrogen ([H][H]): ΔH 16.8 kcal/mol
  broken: C-H in CCC=C(C)O 88.8, Cl-H in hydrogen chloride (Cl) 103.0
  formed: C-Cl in CCC=C(O)CCl 70.9, H-H in hydrogen ([H][H]) 104.1